## Conformers of CC(=O)N[C@]1(S(N)(=O)=O)CC[C@@H](CN)c2cc(N(C)CCl)[nH]c21, calculated (gas phase, atoms numbered as in the SMILES, hydrogens last, machine-learned potential, ±0.4 kJ/mol)

conformer: shape | ΔE (kJ/mol)
1: C1-C2-N4-C5 164°; C2-N4-C5-S6 -59°; N4-C5-S6-N7 87°; C5-S6-N7-H28 -59°; C11-C12-C13-N14 -167°; hydrogen bond N7-H···O3 2.10 Å; hydrogen bond N22-H···O3 1.90 Å | 0.00
2: C1-C2-N4-C5 166°; C2-N4-C5-S6 -59°; N4-C5-S6-N7 87°; C5-S6-N7-H28 71°; C11-C12-C13-N14 -60°; hydrogen bond N7-H···O3 2.06 Å; hydrogen bond N22-H···O3 1.91 Å | 4.05
3: C1-C2-N4-C5 172°; C2-N4-C5-S6 -63°; N4-C5-S6-N7 80°; C5-S6-N7-H28 -55°; C11-C12-C13-N14 -62°; hydrogen bond N7-H···O3 2.06 Å; hydrogen bond N22-H···O3 1.94 Å | 14.94
4: C1-C2-N4-C5 -179°; C2-N4-C5-S6 69°; N4-C5-S6-N7 -75°; C5-S6-N7-H28 -86°; C11-C12-C13-N14 -167°; hydrogen bond N7-H···O3 1.92 Å | 21.97
5: C1-C2-N4-C5 18°; C2-N4-C5-S6 -173°; N4-C5-S6-N7 67°; C5-S6-N7-H28 113°; C11-C12-C13-N14 66°; hydrogen bond N4-H···O9 2.28 Å | 25.62